Calculated deprotonation enthalpies of O=C(NO)N[N+](=O)[O-] (isolated molecules, 298.15 K, ±0.5 kcal/mol):

ion formed: atom, deprotonation enthalpy (kcal/mol)
O=C([N-][N+](=O)[O-])NO: N, 320.0
O=C([N-]O)N[N+](=O)[O-]: N, 330.2
O=C(N[O-])N[N+](=O)[O-]: O, 337.7